Geometry (computed, isolated molecules, Å, at the energy minimum):

COCCCCc1ccccc1, C11H16O:

28
C11H16O
H 1.1261 0.2469 2.1478
H 0.0831 2.2449 1.1580
H -0.4992 0.6575 -1.9555
H 1.1506 0.4097 -3.7720
C 0.5521 0.8175 -1.7516
H 0.6670 -1.4338 0.3736
H -0.5867 0.3405 2.5191
H -3.9415 -0.7790 0.2804
H 4.2936 1.4111 -1.0443
C -1.4430 -1.4911 0.6011
C 0.9524 1.1650 -0.4630
C -3.7117 -1.4328 1.1283
C 0.1272 0.1731 1.7127
H 2.6420 1.6566 0.7660
H -3.8506 -2.4718 0.8127
H -1.6319 -0.8610 -0.2776
O -2.4039 -1.2143 1.5981
H 0.1255 -1.9588 1.9613
C 2.3126 1.3774 -0.2273
C -0.0613 -1.2377 1.1641
C 2.8325 0.8880 -2.5291
C -0.0383 1.2784 0.6649
H 3.5562 0.7812 -3.3246
C 1.4821 0.6795 -2.7790
H -1.5336 -2.5349 0.2764
H -4.3942 -1.2129 1.9442
H -1.0527 1.2599 0.2631
C 3.2456 1.2408 -1.2475

Rotational constants (GHz): 2.097, 0.439, 0.403

FC(F)(F)O[C@@H]1CCC[C@@H](/N=C\c2ccsn2)C1, C11H13F3N2OS:

31
C11H13F3N2OS
C -2.1879 -0.8850 1.5727
C 1.5705 0.8669 2.4406
H 1.9015 -1.2801 -4.3929
C -0.6855 1.1838 0.1247
H -1.4882 1.8699 -0.1582
F 2.0193 1.7832 1.5717
H -2.4433 -1.7366 -0.4019
C 1.3243 -0.4796 -2.4054
H -1.7862 0.3746 3.2963
H -1.4025 -1.5916 1.8482
C -0.9606 -0.1836 -0.4977
C -0.0893 -0.1653 -2.7097
N 1.8759 -0.2397 -1.2225
N -1.0927 -0.0246 -1.9385
H -0.4783 2.0827 2.0757
F 1.3886 1.5167 3.6025
C -0.6404 1.0970 1.6401
H -2.7230 1.1529 2.0236
C -1.8944 0.4665 2.2158
H -3.0818 -0.1081 -0.2391
H -3.1248 -1.2815 1.9641
H -0.2843 -0.0566 -3.7756
H -0.1294 -0.8438 -0.2398
H 4.3215 -1.6184 -3.3452
H 0.2539 1.5813 -0.2540
C 2.1949 -1.0326 -3.3851
S 3.4510 -0.6818 -1.2525
F 2.5283 -0.0294 2.6234
C 3.4463 -1.2137 -2.8647
C -2.2571 -0.7636 0.0541
O 0.4737 0.2402 2.0292

Rotational constants (GHz): 0.498, 0.314, 0.213